Conformers of COC(=O)[C@H]1CCC[C@H](S(C)(=O)=O)N1, computed (isolated molecules, atoms numbered as in the SMILES, hydrogens last, from a machine-learned potential, ±0.1 kcal/mol)

conformer	shape	ΔE (kcal/mol)
1	C1-O2-C3-O4 0°; O2-C3-C5-C6 -157°; C8-C9-S10-C11 -58°; C3 on C5 axial; S10 on C9 equatorial	0.00
2	C1-O2-C3-O4 1°; O2-C3-C5-C6 79°; C8-C9-S10-C11 172°; C3 on C5 equatorial; S10 on C9 axial	0.17
3	C1-O2-C3-O4 -1°; O2-C3-C5-C6 39°; C8-C9-S10-C11 175°; C3 on C5 equatorial; S10 on C9 axial	0.74
4	C1-O2-C3-O4 -1°; O2-C3-C5-C6 47°; C8-C9-S10-C11 73°; C3 on C5 equatorial; S10 on C9 axial	1.30
5	C1-O2-C3-O4 -1°; O2-C3-C5-C6 -164°; C8-C9-S10-C11 71°; C3 on C5 equatorial; S10 on C9 axial	1.67